**Geometry (calculated, gas phase, Å, at the energy minimum)**

CC(C)/C=C(/C1CC1)[Si](C)(C)C, C11H22Si:

Rotational constants (GHz): 0.827, 0.659, 0.464

34
C11H22Si
C -0.237 1.775 -2.628
C 0.637 1.388 -1.437
C 2.091 1.784 -1.689
C 0.542 -0.089 -1.186
C 0.170 -0.702 -0.051
C 0.101 -2.196 0.006
C -0.164 -3.035 -1.210
C -1.229 -2.888 -0.156
Si -0.303 0.213 1.526
C -0.613 -1.051 2.869
C 1.080 1.333 2.110
C -1.875 1.198 1.274
H 0.086 1.242 -3.524
H -1.282 1.527 -2.447
H -0.165 2.844 -2.830
H 0.280 1.931 -0.561
H 2.715 1.559 -0.825
H 2.491 1.235 -2.544
H 2.171 2.850 -1.907
H 0.819 -0.701 -2.045
H 0.747 -2.652 0.747
H 0.343 -3.985 -1.289
H -0.328 -2.530 -2.150
H -1.450 -3.735 0.476
H -2.075 -2.262 -0.401
H -0.899 -0.552 3.796
H -1.414 -1.739 2.594
H 0.280 -1.644 3.073
H 0.798 1.820 3.045
H 1.984 0.752 2.297
H 1.330 2.112 1.390
H -1.768 1.962 0.502
H -2.692 0.538 0.976
H -2.169 1.696 2.200

CC(C)/C=C(\C1CC1)[Si](C)(C)C, C11H22Si:

Rotational constants (GHz): 0.979, 0.549, 0.434

34
C11H22Si
C 0.413 2.925 -1.606
C 1.208 1.677 -1.227
C 2.168 1.300 -2.355
C 0.279 0.528 -0.957
C 0.085 -0.140 0.194
C 0.803 0.206 1.463
C 0.020 0.577 2.699
C 0.863 1.608 2.004
Si -1.019 -1.654 0.226
C -0.040 -3.060 0.977
C -2.557 -1.381 1.259
C -1.547 -2.106 -1.509
H -0.200 2.732 -2.488
H 1.082 3.755 -1.837
H -0.251 3.233 -0.799
H 1.791 1.885 -0.331
H 2.762 0.426 -2.090
H 2.847 2.124 -2.575
H 1.615 1.068 -3.267
H -0.279 0.207 -1.836
H 1.679 -0.401 1.660
H -1.050 0.675 2.592
H 0.353 0.196 3.652
H 1.775 1.931 2.484
H 0.342 2.375 1.452
H 0.846 -3.285 0.382
H -0.642 -3.968 1.042
H 0.289 -2.807 1.986
H -3.107 -0.499 0.929
H -3.222 -2.242 1.169
H -2.318 -1.257 2.315
H -2.132 -3.027 -1.491
H -0.688 -2.269 -2.162
H -2.169 -1.330 -1.958

CC(C)/C=C(/CC#N)C1CC1, C10H15N:

Rotational constants (GHz): 1.059, 0.911, 0.560

26
C10H15N
C 1.224 2.256 0.119
C 1.111 0.930 -0.633
C 1.627 1.087 -2.063
C -0.315 0.468 -0.664
C -0.824 -0.625 -0.087
C -2.274 -1.029 -0.269
C -3.050 -0.133 -1.123
N -3.656 0.585 -1.797
C -0.059 -1.595 0.746
C -0.472 -1.823 2.180
C 0.833 -1.151 1.868
H 2.258 2.603 0.135
H 0.877 2.162 1.147
H 0.620 3.023 -0.369
H 1.721 0.183 -0.127
H 1.028 1.819 -2.607
H 1.579 0.143 -2.605
H 2.661 1.432 -2.063
H -0.984 1.098 -1.245
H -2.320 -2.032 -0.699
H -2.769 -1.091 0.702
H 0.258 -2.490 0.221
H -1.261 -1.197 2.572
H -0.456 -2.831 2.562
H 0.897 -0.091 2.060
H 1.746 -1.701 2.037